# Heats of reaction (calculated, gas phase, 298.15 K, from a machine-learned potential, ±3 kJ/mol)

reaction: heat of reaction (kJ/mol)
CC(CC(N)=O)CC(C)(C)C + O ⇌ CC(CC(=O)O)CC(C)(C)C + N: 3
C(=CC1CC1)C1CC1 + Br ⇌ BrC(CC1CC1)C1CC1: -72
NC(=O)c1cccc2cc(C=O)[nH]c12 + ClCl ⇌ NC(=O)c1ccc(Cl)c2cc(C=O)[nH]c12 + Cl: -124
O=C(O)C1CCO1 + C ⇌ CC1CCO1 + O=CO: 25
CSc1ccc(CN)s1 + ClCl ⇌ CSc1ccc(C(N)Cl)s1 + Cl: -137
COC(=O)C1CCN([N+](=O)[O-])C(=O)C1 + O ⇌ CO + O=C(O)C1CCN([N+](=O)[O-])C(=O)C1: 22
C=CC(=C)CC(=O)O + C=CC=C ⇌ C=CC1(CC(=O)O)CC=CCC1: -149
CCc1cnc(C)nc1 + C ⇌ CC + Cc1cnc(C)nc1: 11
CC(=O)CC1CCC(C#N)C1=O + NO ⇌ CC(=O)CC1CCC(C#N)C1=NO + O: -39
CC#Cc1cc(=O)cco1 + ClCl ⇌ O=c1ccoc(C#CCCl)c1 + Cl: -94
O=CN1CCC(Cc2ccccc2)CC1=O + ClCl ⇌ O=CN1CCC(Cc2ccccc2Cl)CC1=O + Cl: -126
CC(C)c1ccncc1C(C)C + C ⇌ CCC + Cc1ccncc1C(C)C: 11